# Calculated conformers of Nc1cccc(NCC(=O)O)c1 (isolated molecules, atoms numbered as in the SMILES, hydrogens last, ±0.1 kcal/mol)

conformer,shape,ΔE (kcal/mol)
1,H13-N1-C2-C3 27°; C5-C6-N7-C8 20°; C6-N7-C8-C9 162°; N7-C8-C9-O10 -11°; C8-C9-O11-H21 178°,0.00
2,H13-N1-C2-C3 -25°; C5-C6-N7-C8 -161°; C6-N7-C8-C9 162°; N7-C8-C9-O10 -11°; C8-C9-O11-H21 178°,0.05
3,H13-N1-C2-C3 156°; C5-C6-N7-C8 156°; C6-N7-C8-C9 89°; N7-C8-C9-O10 -164°; C8-C9-O11-H21 -4°,0.47
4,H13-N1-C2-C3 -156°; C5-C6-N7-C8 -26°; C6-N7-C8-C9 90°; N7-C8-C9-O10 -166°; C8-C9-O11-H21 -4°,0.99
5,H13-N1-C2-C3 -157°; C5-C6-N7-C8 21°; C6-N7-C8-C9 65°; N7-C8-C9-O10 22°; C8-C9-O11-H21 -177°,1.04